Bond lengths and angles of NS(=O)(=O)CN(c1ccc(CCO)cc1F)[C@@H]1CC[C@H](F)CC1, calculated (gas phase, atoms numbered as in the SMILES, hydrogens last):

| bond | length (Å) |
| --- | --- |
| N1-S2 | 1.648 |
| S2=O3 | 1.428 |
| S2=O4 | 1.432 |
| S2-C5 | 1.795 |
| C5-N6 | 1.432 |
| N6-C7 | 1.417 |
| C7:C8 | 1.394 |
| C8:C9 | 1.390 |
| C9:C10 | 1.396 |
| C10-C11 | 1.503 |
| C11-C12 | 1.527 |
| C12-O13 | 1.415 |
| C10:C14 | 1.395 |
| C14:C15 | 1.381 |
| C15-F16 | 1.348 |
| N6-C17 | 1.472 |
| C17-C18 | 1.523 |
| C18-C19 | 1.526 |
| C19-C20 | 1.514 |
| C20-F21 | 1.402 |
| C20-C22 | 1.514 |
| C22-C23 | 1.526 |
| C15:C7 | 1.395 |
| C23-C17 | 1.528 |

| angle | value (degrees) |
| --- | --- |
| N1-S2-O3 | 108.0 |
| N1-S2-O4 | 107.7 |
| N1-S2-C5 | 101.5 |
| O3-S2-O4 | 121.4 |
| O3-S2-C5 | 108.5 |
| O4-S2-C5 | 108.0 |
| S2-C5-N6 | 108.4 |
| C5-N6-C7 | 116.5 |
| C5-N6-C17 | 115.2 |
| C7-N6-C17 | 118.1 |
| N6-C7-C8 | 120.7 |
| N6-C7-C15 | 122.7 |
| C8-C7-C15 | 116.7 |
| C7-C8-C9 | 121.3 |